# Calculated proton affinities (isolated molecules, 298.15 K, ±0.4 kcal/mol)

## CCC=NCO

ion formed: atom, proton affinity (kcal/mol)
- CCC=[NH+]CO: N, 224.1
- CCC=NC[OH2+]: O, 189.9

## C=CCC1CCCC1=O

- C=CCC1CCCC1=[OH+]: O, 203.9